Computed isomers (isolated molecules, 298.15 K)

C12H10OS (±0.6 kcal/mol):

isomer: enthalpy above the lowest of these (kcal/mol)
CSc1cccc2ccc(C=O)cc12: 4.7
CC(=O)c1cccc2ccc(S)cc12: 0.0
CSc1ccc2cccc(C=O)c2c1: 4.0

C13H27NOSi (±0.3 kcal/mol):

CO[C@]1([Si](C)(C)C)C[C@H]2CC[C@@H]2[C@H]1N(C)C: 15.8
CO[C@]1([Si](C)(C)C)C[C@H]2CC[C@H]2[C@@H]1N(C)C: 0.0
CO[C@]1([Si](C)(C)C)C[C@H]2CC[C@@H]2[C@@H]1N(C)C: 20.5
CO[C@]1([Si](C)(C)C)C[C@@H]2CC[C@H]2[C@@H]1N(C)C: 18.2

C14H22N4OS (±0.3 kcal/mol):

N[C@H](NC(=O)N[C@H]1CCNCCCS1)c1ccccc1: 0.0
N[C@H](NC(=O)N[C@@H]1CCNCCCS1)c1ccccc1: 2.0

C16H16O2 (±0.3 kcal/mol):

COc1ccc(/C=C\c2ccc(OC)cc2)cc1: 3.1
COc1ccc(/C=C/c2ccc(OC)cc2)cc1: 0.0

C6H15NOSSi (±0.2 kcal/mol):

C[S@](=O)[C@@H]1N[C@H]1[Si](C)(C)C: 0.7
C[S@](=O)[C@H]1N[C@@H]1[Si](C)(C)C: 0.0
C[S@](=O)[C@H]1N[C@H]1[Si](C)(C)C: 1.5
C[S@](=O)[C@@H]1N[C@@H]1[Si](C)(C)C: 3.2

C5H8O4S (±0.2 kcal/mol):

CS(=O)(=O)CC(=O)/C=C\O: 0.0
CS(=O)(=O)CC(=O)/C=C/O: 7.2

C15H21N3O2 (±0.3 kcal/mol):

CO[C@H]1Cc2cnnc(C(=O)C[C@@H]3CCCCNC3)c21: 0.7
CO[C@H]1Cc2cnnc(C(=O)C[C@H]3CCCCNC3)c21: 0.0

C9H17NS (±0.2 kcal/mol):

C1CN[C@H]2CCCC[C@H]2SC1: 2.3
C1CN[C@H]2CCCC[C@@H]2SC1: 0.0